# Bonds broken and formed (computed, gas phase, 298.15 K, bond dissociation enthalpies in kJ/mol, ±2 kJ/mol)

NC1CCCC(Br)O1 + Br → BrBr + NC1CCCCO1; broken Br-C in NC1CCCC(Br)O1 298, Br-H in Br 365; formed Br-Br in BrBr 192, C-H in NC1CCCCO1 401; ΔH 663 - 593 = 70 kJ/mol

NC1CCCC(CO)O1 + OO → OCO + NC1CCCC(O)O1; broken C-C in NC1CCCC(CO)O1 362, O-O in OO 210; formed C-O in OCO 413, C-O in NC1CCCC(O)O1 415; ΔH 572 - 828 = -256 kJ/mol